Reaction enthalpies from bond strengths, computed (isolated molecules, 298.15 K, bond dissociation enthalpies in kJ/mol, ±2 kJ/mol)

N#CCCCCCC(=O)O + hydrogen fluoride (F) -> O=C(O)CF + CCCCC#N
Broken: C-C in N#CCCCCCC(=O)O 361.0, F-H in hydrogen fluoride (F) 570.3
Formed: C-F in O=C(O)CF 435.2, C-H in CCCCC#N 424.1
ΔH = 931.3 - 859.3 = 72.0 kJ/mol